**Proton affinities, calculated (gas phase, 298.15 K, machine-learned potential, ±0.02 eV)**

CC(=O)CC1OC1C#N:

ion formed,atom,proton affinity (eV)
CC(=[OH+])CC1OC1C#N,O,8.586
CC(=O)CC1OC1C#[NH+],N,8.077

C=Cc1cnccn1:

ion formed,atom,proton affinity (eV)
C=Cc1c[nH+]ccn1,N,9.263
C=Cc1cncc[nH+]1,N,9.262

CN(C)CCCCCN(C)C:

ion formed,atom,proton affinity (eV)
CN(C)CCCCC[NH+](C)C,N,10.679

CC(C)(C)C1CCC(=O)C(CO)C1:

ion formed,atom,proton affinity (eV)
CC(C)(C)C1CCC(=[OH+])C(CO)C1,O,9.154

CC(=O)CC=CCC#N:

ion formed,atom,proton affinity (eV)
CC(=[OH+])CC=CCC#N,O,8.656
CC(=O)CC=CCC#[NH+],N,8.403

OCCC1C=N1:

ion formed,atom,proton affinity (eV)
OCCC1C=[NH+]1,N,8.889
[OH2+]CCC1C=N1,O,8.643